**Bond strengths of NCCS(=O)(=O)NCCc1ccccc1, computed (isolated molecules, 298.15 K, machine-learned potential, ±0.6 kcal/mol)**

| bond | radicals formed | bond dissociation enthalpy (kcal/mol) |
| --- | --- | --- |
| C-C | [CH2]NS(=O)(=O)CCN + benzyl radical ([CH2]c1ccccc1) | 73.5 |
| C-S | [CH2]CN + O=[S](=O)NCCc1ccccc1 | 76.0 |
| N-S | NCC[S](=O)=O + [NH]CCc1ccccc1 | 76.4 |
| C-N | amino radical ([NH2]) + [CH2]CS(=O)(=O)NCCc1ccccc1 | 85.8 |
| C-C | [CH2]N + [CH2]S(=O)(=O)NCCc1ccccc1 | 86.3 |
| C-H | N[CH]CS(=O)(=O)NCCc1ccccc1 + hydrogen atom ([H]) | 89.3 |
| C-H | NCCS(=O)(=O)NC[CH]c1ccccc1 + hydrogen atom ([H]) | 89.9 |
| C-N | [NH]S(=O)(=O)CCN + [CH2]Cc1ccccc1 | 91.3 |
| C-H | NCCS(=O)(=O)N[CH]Cc1ccccc1 + hydrogen atom ([H]) | 96.2 |
| N-H | [NH]CCS(=O)(=O)NCCc1ccccc1 + hydrogen atom ([H]) | 101.1 |
| C-H | NC[CH]S(=O)(=O)NCCc1ccccc1 + hydrogen atom ([H]) | 101.5 |
| N-H | NCCS(=O)(=O)[N]CCc1ccccc1 + hydrogen atom ([H]) | 102.4 |
| C-C | [CH2]CNS(=O)(=O)CCN + phenyl radical ([c]1ccccc1) | 105.3 |
| C-H | NCCS(=O)(=O)NCCc1[c]cccc1 + hydrogen atom ([H]) | 112.4 |
| C-H | NCCS(=O)(=O)NCCc1c[c]ccc1 + hydrogen atom ([H]) | 112.6 |
| C-H | NCCS(=O)(=O)NCCc1cc[c]cc1 + hydrogen atom ([H]) | 113.0 |